Conformers (calculated, gas phase, atoms numbered as in the SMILES, hydrogens last, ±0.1 kcal/mol):

Cc1ncc2nnnc(C(=O)CN(C3CC3)C(C)(C)C)c2n1

conformer,shape,relative energy (kcal/mol)
1,N8-C9-C10-O11 112°; C9-C10-C12-N13 -57°; C10-C12-N13-C14 -94°; C12-N13-C14-C15 139°; C12-N13-C17-C18 -67°,0.00
2,N8-C9-C10-O11 -67°; C9-C10-C12-N13 -46°; C10-C12-N13-C14 -85°; C12-N13-C14-C15 72°; C12-N13-C17-C18 -68°,0.28
3,N8-C9-C10-O11 120°; C9-C10-C12-N13 -49°; C10-C12-N13-C14 140°; C12-N13-C14-C15 -139°; C12-N13-C17-C18 50°,0.35
4,N8-C9-C10-O11 -74°; C9-C10-C12-N13 -41°; C10-C12-N13-C14 142°; C12-N13-C14-C15 -72°; C12-N13-C17-C18 -73°,0.81

Cc1nccc(C(N)=O)c1Sc1ccccn1

conformer,shape,relative energy (kcal/mol)
1,C5-C6-C7-N8 118°; C6-C7-N8-H23 13°; C6-C10-S11-C12 103°; C10-S11-C12-C13 144°; hydrogen bond N8-H···N17 2.05 Å,0.00
2,C5-C6-C7-N8 -140°; C6-C7-N8-H23 -19°; C6-C10-S11-C12 57°; C10-S11-C12-C13 22°,1.85
3,C5-C6-C7-N8 -144°; C6-C7-N8-H23 -175°; C6-C10-S11-C12 61°; C10-S11-C12-C13 173°,2.39

Cc1nccc(CC(=O)[C@H]2CCCC[C@@H]2N)c1C#CN

conformer,shape,relative energy (kcal/mol)
1,C5-C6-C7-C8 -119°; C6-C7-C8-O9 -157°; C7-C8-C10-C11 72°; C14-C15-N16-H38 54°; C8 on C10 equatorial; N16 on C15 equatorial; hydrogen bond N20-H···N16 2.25 Å,0.00
2,C5-C6-C7-C8 105°; C6-C7-C8-O9 -5°; C7-C8-C10-C11 127°; C14-C15-N16-H38 -49°; C8 on C10 equatorial; N16 on C15 equatorial,0.37
3,C5-C6-C7-C8 -105°; C6-C7-C8-O9 16°; C7-C8-C10-C11 86°; C14-C15-N16-H38 164°; C8 on C10 equatorial; N16 on C15 equatorial,0.94
4,C5-C6-C7-C8 -112°; C6-C7-C8-O9 13°; C7-C8-C10-C11 -86°; C14-C15-N16-H38 51°; C8 on C10 equatorial; N16 on C15 equatorial,1.36
5,C5-C6-C7-C8 102°; C6-C7-C8-O9 -16°; C7-C8-C10-C11 -84°; C14-C15-N16-H38 -62°; C8 on C10 equatorial; N16 on C15 equatorial,2.16